## Computed reaction energies (isolated molecules, 298.15 K, machine-learned potential, ±0.6 kcal/mol)

reaction: reaction enthalpy (kcal/mol), ΔG (kcal/mol)
- COC1(O)CC1[N+](=O)[O-] → O=C1CC1[N+](=O)[O-] + CO (methanol): 25.8, 12.2
- NC1CC1=O + 2 O (water) → O=C1CC1[N+](=O)[O-] + 3 [H][H] (hydrogen): 107.4, 104.1
- N#CC1(O)CC1[N+](=O)[O-] → O=C1CC1[N+](=O)[O-] + C#N (hydrogen cyanide): 25.0, 13.7
- O=[N+]([O-])C1CC1=NO + O (water) → O=C1CC1[N+](=O)[O-] + NO (hydroxylamine): 12.8, 11.5
- COC1(O)CC1[SiH3] → O=C1CC1[SiH3] + CO (methanol): 20.7, 7.6
- CN=C1CC1[SiH3] + O (water) → O=C1CC1[SiH3] + CN (methylamine): 4.8, 3.6
- OC1CC1[SiH3] → O=C1CC1[SiH3] + [H][H] (hydrogen): 27.5, 18.4
- O=C1C([SiH3])C1Cl + Cl (hydrogen chloride) → O=C1CC1[SiH3] + ClCl (chlorine): 25.0, 24.6
- OC1CC1c1ccco1 → O=C1CC1c1ccco1 + [H][H] (hydrogen): 30.2, 21.1
- O=C1CC1c1ccc([N+](=O)[O-])o1 + O (water) → O=C1CC1c1ccco1 + O[N+](=O)[O-] (nitric acid): 25.2, 23.8
- ON=C1CC1c1ccco1 + O (water) → O=C1CC1c1ccco1 + NO (hydroxylamine): 12.3, 10.8
- OC1(O)CC1c1ccco1 → O=C1CC1c1ccco1 + O (water): 17.7, 5.8
- O=CC1(Cl)CC1=O + Cl (hydrogen chloride) → O=CC1CC1=O + ClCl (chlorine): 25.2, 24.8
- N#CC1(O)CC1C=O → O=CC1CC1=O + C#N (hydrogen cyanide): 26.3, 14.4
- CN=CC1CC1=O + O (water) → O=CC1CC1=O + CN (methylamine): 4.9, 3.7
- O=CC1CC1(O)O → O=CC1CC1=O + O (water): 18.8, 6.6
- C#CCC1CCC1(O)C#N → C#CCC1CCC1=O + C#N (hydrogen cyanide): 11.7, -0.1
- C#CCC1CCC1(O)O → C#CCC1CCC1=O + O (water): 6.1, -6.1
- C#CCC1CCC1(O)OC → C#CCC1CCC1=O + CO (methanol): 10.3, -3.2
- C#CCC1CCC1O → C#CCC1CCC1=O + [H][H] (hydrogen): 14.8, 5.5
- C=C(C)C1CCC1=NC + O (water) → C=C(C)C1CCC1=O + CN (methylamine): 0.8, -0.5
- CC(CCl)C1CCC1=O → C=C(C)C1CCC1=O + Cl (hydrogen chloride): 14.2, 3.2
- CC(C)C1CCC1=O → C=C(C)C1CCC1=O + [H][H] (hydrogen): 29.3, 20.5
- CC(Br)(CBr)C1CCC1=O → C=C(C)C1CCC1=O + BrBr (bromine): 30.6, 18.6